Computed bond lengths and angles (gas phase, atoms numbered as in the SMILES, hydrogens last)

**COC(=O)[C@@H]1OC[C@@H]1C(F)(F)F**

{"bond": "C1-O2", "length_angstrom": 1.434}
{"bond": "O2-C3", "length_angstrom": 1.339}
{"bond": "C3=O4", "length_angstrom": 1.198}
{"bond": "C3-C5", "length_angstrom": 1.518}
{"bond": "C5-O6", "length_angstrom": 1.426}
{"bond": "O6-C7", "length_angstrom": 1.443}
{"bond": "C7-C8", "length_angstrom": 1.533}
{"bond": "C8-C9", "length_angstrom": 1.501}
{"bond": "C9-F10", "length_angstrom": 1.340}
{"bond": "C9-F11", "length_angstrom": 1.335}
{"bond": "C9-F12", "length_angstrom": 1.337}
{"bond": "C8-C5", "length_angstrom": 1.546}

{"angle": "C1-O2-C3", "value_degrees": 114.4}
{"angle": "O2-C3-O4", "value_degrees": 125.3}
{"angle": "O2-C3-C5", "value_degrees": 109.2}
{"angle": "O4-C3-C5", "value_degrees": 125.5}
{"angle": "C3-C5-O6", "value_degrees": 112.3}
{"angle": "C3-C5-C8", "value_degrees": 116.4}
{"angle": "O6-C5-C8", "value_degrees": 90.7}
{"angle": "C5-O6-C7", "value_degrees": 91.9}
{"angle": "O6-C7-C8", "value_degrees": 90.5}
{"angle": "C7-C8-C9", "value_degrees": 118.1}
{"angle": "C7-C8-C5", "value_degrees": 84.1}
{"angle": "C9-C8-C5", "value_degrees": 121.7}
{"angle": "C8-C9-F10", "value_degrees": 109.8}
{"angle": "C8-C9-F11", "value_degrees": 111.9}

**COC(=O)[C@@H]1OC[C@H]1C(F)(F)F**

{"bond": "C1-O2", "length_angstrom": 1.435}
{"bond": "O2-C3", "length_angstrom": 1.332}
{"bond": "C3=O4", "length_angstrom": 1.204}
{"bond": "C3-C5", "length_angstrom": 1.515}
{"bond": "C5-O6", "length_angstrom": 1.443}
{"bond": "O6-C7", "length_angstrom": 1.447}
{"bond": "C7-C8", "length_angstrom": 1.533}
{"bond": "C8-C9", "length_angstrom": 1.498}
{"bond": "C9-F10", "length_angstrom": 1.338}
{"bond": "C9-F11", "length_angstrom": 1.337}
{"bond": "C9-F12", "length_angstrom": 1.339}
{"bond": "C8-C5", "length_angstrom": 1.529}

{"angle": "C1-O2-C3", "value_degrees": 114.6}
{"angle": "O2-C3-O4", "value_degrees": 124.7}
{"angle": "O2-C3-C5", "value_degrees": 110.6}
{"angle": "O4-C3-C5", "value_degrees": 124.6}
{"angle": "C3-C5-O6", "value_degrees": 109.8}
{"angle": "C3-C5-C8", "value_degrees": 114.4}
{"angle": "O6-C5-C8", "value_degrees": 91.7}
{"angle": "C5-O6-C7", "value_degrees": 91.7}
{"angle": "O6-C7-C8", "value_degrees": 91.4}
{"angle": "C7-C8-C9", "value_degrees": 115.8}
{"angle": "C7-C8-C5", "value_degrees": 85.2}
{"angle": "C9-C8-C5", "value_degrees": 115.2}
{"angle": "C8-C9-F10", "value_degrees": 111.2}
{"angle": "C8-C9-F11", "value_degrees": 111.2}

**COC(=O)[C@@H]1OC[C@@H]2S[C@](C(=O)OC)(C(F)(F)F)C[C@@H]2O1**

{"bond": "C1-O2", "length_angstrom": 1.434}
{"bond": "O2-C3", "length_angstrom": 1.335}
{"bond": "C3=O4", "length_angstrom": 1.200}
{"bond": "C3-C5", "length_angstrom": 1.529}
{"bond": "C5-O6", "length_angstrom": 1.395}
{"bond": "O6-C7", "length_angstrom": 1.426}
{"bond": "C7-C8", "length_angstrom": 1.523}
{"bond": "C8-S9", "length_angstrom": 1.816}
{"bond": "S9-C10", "length_angstrom": 1.826}
{"bond": "C10-C11", "length_angstrom": 1.525}
{"bond": "C11=O12", "length_angstrom": 1.207}
{"bond": "C11-O13", "length_angstrom": 1.326}
{"bond": "O13-C14", "length_angstrom": 1.435}
{"bond": "C10-C15", "length_angstrom": 1.528}
{"bond": "C15-F16", "length_angstrom": 1.334}
{"bond": "C15-F17", "length_angstrom": 1.340}
{"bond": "C15-F18", "length_angstrom": 1.330}
{"bond": "C10-C19", "length_angstrom": 1.529}
{"bond": "C19-C20", "length_angstrom": 1.525}
{"bond": "C20-O21", "length_angstrom": 1.425}
{"bond": "O21-C5", "length_angstrom": 1.405}
{"bond": "C20-C8", "length_angstrom": 1.546}

{"angle": "C1-O2-C3", "value_degrees": 114.4}
{"angle": "O2-C3-O4", "value_degrees": 125.2}
{"angle": "O2-C3-C5", "value_degrees": 110.3}
{"angle": "O4-C3-C5", "value_degrees": 124.5}
{"angle": "C3-C5-O6", "value_degrees": 111.4}
{"angle": "C3-C5-O21", "value_degrees": 104.3}
{"angle": "O6-C5-O21", "value_degrees": 112.6}
{"angle": "C5-O6-C7", "value_degrees": 111.8}
{"angle": "O6-C7-C8", "value_degrees": 106.2}
{"angle": "C7-C8-S9", "value_degrees": 112.3}
{"angle": "C7-C8-C20", "value_degrees": 108.4}
{"angle": "S9-C8-C20", "value_degrees": 108.0}
{"angle": "C8-S9-C10", "value_degrees": 91.0}
{"angle": "S9-C10-C11", "value_degrees": 107.1}